Conformers of CC(C)[C@H]1C[C@@H]1/C=C/CC#N, computed (gas phase, atoms numbered as in the SMILES, hydrogens last, ±0.4 kJ/mol)

conformer: shape, energy above the lowest (kJ/mol)
1: C1-C2-C4-C5 84°; C5-C6-C7-C8 149°; C7-C8-C9-C10 -118°, 0.0
2: C1-C2-C4-C5 85°; C5-C6-C7-C8 17°; C7-C8-C9-C10 -1°, 2.2
3: C1-C2-C4-C5 82°; C5-C6-C7-C8 -92°; C7-C8-C9-C10 1°, 3.0
4: C1-C2-C4-C5 83°; C5-C6-C7-C8 -33°; C7-C8-C9-C10 -1°, 4.5
5: C1-C2-C4-C5 82°; C5-C6-C7-C8 -93°; C7-C8-C9-C10 -122°, 4.9